## Acidities, calculated (isolated molecules, 298.15 K, from a machine-learned potential, ±0.5 kcal/mol)

### CC(=N)N

ion formed,atom,deprotonation enthalpy (kcal/mol)
CC(=N)[NH-],N,369.2

### CCOC(=O)C(O)CN

ion formed,atom,deprotonation enthalpy (kcal/mol)
CCOC(=O)C([O-])CN,O,366.1
CCOC(=O)[C-](O)CN,C,367.9
CCOC(=O)C(O)C[NH-],N,378.2

### CC(=O)NCOC(=O)C(N)C(C)(C)C

ion formed,atom,deprotonation enthalpy (kcal/mol)
CC(=O)[N-]COC(=O)C(N)C(C)(C)C,N,349.1
CC(=O)NCOC(=O)[C-](N)C(C)(C)C,C,361.9
[CH2-]C(=O)NCOC(=O)C(N)C(C)(C)C,C,365.8
CC(=O)NCOC(=O)C([NH-])C(C)(C)C,N,378.6

### O=C1CC(c2ccccc2)CN1C1CC1

ion formed,atom,deprotonation enthalpy (kcal/mol)
O=C1[CH-]C(c2ccccc2)CN1C1CC1,C,368.1

### C#CCCC([SiH3])=S

ion formed,atom,deprotonation enthalpy (kcal/mol)
[C-]#CCCC([SiH3])=S,C,368.9